Effects of one substituent, computed (gas phase, 298.15 K, ±0.02 eV)

**Bond dissociation enthalpy**

{"substituent": "H", "molecule": "CC(N)C(=O)O", "product": "CC([NH])C(=O)O + [H]", "bond_dissociation_enthalpy_ev": 4.400}
{"substituent": "methoxy", "molecule": "COCC(N)C(=O)O", "product": "COCC([NH])C(=O)O + [H]", "bond_dissociation_enthalpy_ev": 4.407}
{"substituent": "difluoromethyl", "molecule": "NC(CC(F)F)C(=O)O", "product": "[NH]C(CC(F)F)C(=O)O + [H]", "bond_dissociation_enthalpy_ev": 4.461}
{"substituent": "carboxy", "molecule": "NC(CC(=O)O)C(=O)O", "product": "[NH]C(CC(=O)O)C(=O)O + [H]", "bond_dissociation_enthalpy_ev": 4.470}
{"substituent": "mercapto", "molecule": "NC(CS)C(=O)O", "product": "[NH]C(CS)C(=O)O + [H]", "bond_dissociation_enthalpy_ev": 4.508}

{"substituent": "cyclopropyl", "molecule": "NC(=O)c1ccc(C2CC2)[nH]1", "product": "NC(=O)C1=CC=C(C2CC2)[N]1 + [H]", "bond_dissociation_enthalpy_ev": 3.838}
{"substituent": "phenyl", "molecule": "NC(=O)c1ccc(-c2ccccc2)[nH]1", "product": "NC(=O)C1=CC=C(c2ccccc2)[N]1 + [H]", "bond_dissociation_enthalpy_ev": 3.840}
{"substituent": "isopropyl", "molecule": "CC(C)c1ccc(C(N)=O)[nH]1", "product": "CC(C)C1=CC=C(C(N)=O)[N]1 + [H]", "bond_dissociation_enthalpy_ev": 3.990}
{"substituent": "benzyl", "molecule": "NC(=O)c1ccc(Cc2ccccc2)[nH]1", "product": "NC(=O)C1=CC=C(Cc2ccccc2)[N]1 + [H]", "bond_dissociation_enthalpy_ev": 4.000}
{"substituent": "formyl", "molecule": "NC(=O)c1ccc(C=O)[nH]1", "product": "NC(=O)C1=CC=C(C=O)[N]1 + [H]", "bond_dissociation_enthalpy_ev": 4.238}

**Hydrolysis of the C(=O)-O bond with O**

{"substituent": "aminomethyl", "molecule": "C#CCC(CN)OC(C)=O", "product": "C#CCC(O)CN + CC(=O)O", "reaction_enthalpy_ev": 0.042}
{"substituent": "4-chlorophenyl", "molecule": "C#CCC(OC(C)=O)c1ccc(Cl)cc1", "product": "C#CCC(O)c1ccc(Cl)cc1 + CC(=O)O", "reaction_enthalpy_ev": 0.087}
{"substituent": "methyl", "molecule": "C#CCC(C)OC(C)=O", "product": "C#CCC(C)O + CC(=O)O", "reaction_enthalpy_ev": 0.110}
{"substituent": "H", "molecule": "C#CCCOC(C)=O", "product": "C#CCCO + CC(=O)O", "reaction_enthalpy_ev": 0.125}
{"substituent": "silyl", "molecule": "C#CCC([SiH3])OC(C)=O", "product": "C#CCC(O)[SiH3] + CC(=O)O", "reaction_enthalpy_ev": 0.140}